Computed conformers (gas phase, atoms numbered as in the SMILES, hydrogens last, ±0.1 kcal/mol):

C=C[C@H]1C[C@@H](Cl)CCC1=O:

conformer	shape	ΔE (kcal/mol)
1	C1-C2-C3-C4 110°	0.00
2	C1-C2-C3-C4 6°	0.28
3	C1-C2-C3-C4 121°	1.85
4	C1-C2-C3-C4 -151°	1.91
5	C1-C2-C3-C4 3°	3.50

[N-]=[N+]=NC(=O)c1ccc(C(N)=O)o1:

conformer	shape	ΔE (kcal/mol)
1	N2-N3-C4-O5 0°; N3-C4-C6-C7 0°; C8-C9-C10-N11 180°; C9-C10-N11-H16 179°	0.00
2	N2-N3-C4-O5 0°; N3-C4-C6-C7 179°; C8-C9-C10-N11 179°; C9-C10-N11-H16 1°	0.44
3	N2-N3-C4-O5 0°; N3-C4-C6-C7 180°; C8-C9-C10-N11 12°; C9-C10-N11-H16 23°	4.64
4	N2-N3-C4-O5 0°; N3-C4-C6-C7 0°; C8-C9-C10-N11 1°; C9-C10-N11-H16 -2°	5.10

C=C(C)C(CC(C)C)(OC)OC:

conformer	shape	ΔE (kcal/mol)
1	C1-C2-C4-C5 75°; C2-C4-C5-C6 65°; C4-C5-C6-C7 151°; C2-C4-O9-C10 -62°; C2-C4-O11-C12 -178°	0.00
2	C1-C2-C4-C5 104°; C2-C4-C5-C6 147°; C4-C5-C6-C7 -85°; C2-C4-O9-C10 64°; C2-C4-O11-C12 177°	1.04
3	C1-C2-C4-C5 119°; C2-C4-C5-C6 95°; C4-C5-C6-C7 -154°; C2-C4-O9-C10 56°; C2-C4-O11-C12 -170°	1.83
4	C1-C2-C4-C5 68°; C2-C4-C5-C6 60°; C4-C5-C6-C7 59°; C2-C4-O9-C10 173°; C2-C4-O11-C12 -58°	3.12
5	C1-C2-C4-C5 -122°; C2-C4-C5-C6 173°; C4-C5-C6-C7 -168°; C2-C4-O9-C10 153°; C2-C4-O11-C12 -50°	3.28

C=C[C@H](CC)OC/C=C/CC:

conformer	shape	ΔE (kcal/mol)
1	C1-C2-C3-C4 -119°; C2-C3-C4-C5 65°; C2-C3-O6-C7 -69°; C3-O6-C7-C8 -69°; O6-C7-C8-C9 120°	0.00
2	C1-C2-C3-C4 -120°; C2-C3-C4-C5 177°; C2-C3-O6-C7 -70°; C3-O6-C7-C8 -173°; O6-C7-C8-C9 -124°	0.48
3	C1-C2-C3-C4 -120°; C2-C3-C4-C5 177°; C2-C3-O6-C7 -69°; C3-O6-C7-C8 -81°; O6-C7-C8-C9 -11°	0.51
4	C1-C2-C3-C4 -118°; C2-C3-C4-C5 177°; C2-C3-O6-C7 -72°; C3-O6-C7-C8 177°; O6-C7-C8-C9 123°	0.59
5	C1-C2-C3-C4 -118°; C2-C3-C4-C5 64°; C2-C3-O6-C7 -71°; C3-O6-C7-C8 177°; O6-C7-C8-C9 120°	0.78

CC(=O)OCC[C@H](Br)c1ccc(C)cc1:

conformer	shape	ΔE (kcal/mol)
1	C1-C2-O4-C5 177°; C2-O4-C5-C6 -75°; O4-C5-C6-C7 -53°; C5-C6-C7-Br8 -161°; C6-C7-C9-C10 50°	0.00
2	C1-C2-O4-C5 180°; C2-O4-C5-C6 -176°; O4-C5-C6-C7 60°; C5-C6-C7-Br8 -179°; C6-C7-C9-C10 -118°	0.12
3	C1-C2-O4-C5 -178°; C2-O4-C5-C6 -180°; O4-C5-C6-C7 -58°; C5-C6-C7-Br8 -61°; C6-C7-C9-C10 -125°	0.32
4	C1-C2-O4-C5 180°; C2-O4-C5-C6 -83°; O4-C5-C6-C7 -58°; C5-C6-C7-Br8 -64°; C6-C7-C9-C10 -126°	0.32
5	C1-C2-O4-C5 180°; C2-O4-C5-C6 84°; O4-C5-C6-C7 60°; C5-C6-C7-Br8 -176°; C6-C7-C9-C10 -118°	0.36

COC[C@H](N)CCN:

conformer	shape	ΔE (kcal/mol)
1	C1-O2-C3-C4 174°; O2-C3-C4-N5 -61°; C3-C4-N5-H15 58°; C3-C4-C6-C7 -165°; C4-C6-C7-N8 -64°; hydrogen bond N5-H···N8 2.25 Å	0.00
2	C1-O2-C3-C4 178°; O2-C3-C4-N5 -56°; C3-C4-N5-H15 -68°; C3-C4-C6-C7 -171°; C4-C6-C7-N8 -75°; hydrogen bond N8-H···N5 2.26 Å	0.01
3	C1-O2-C3-C4 178°; O2-C3-C4-N5 -62°; C3-C4-N5-H15 52°; C3-C4-C6-C7 -176°; C4-C6-C7-N8 178°	0.93
4	C1-O2-C3-C4 -179°; O2-C3-C4-N5 61°; C3-C4-N5-H15 68°; C3-C4-C6-C7 -165°; C4-C6-C7-N8 68°	1.04
5	C1-O2-C3-C4 180°; O2-C3-C4-N5 -56°; C3-C4-N5-H15 57°; C3-C4-C6-C7 -165°; C4-C6-C7-N8 69°	1.09